## Geometry of O=S(=O)(N[C@H]1COC[C@@H]1C(F)(F)F)c1nccc2c1SCC2, C12H13F3N2O3S2 (calculated, gas phase, Å, at the energy minimum)

Rotational constants (GHz): 0.384, 0.205, 0.171

35
O=S(=O)(N[C@H]1COC[C@@H]1C(F)(F)F)c1nccc2c1SCC2 C12H13F3N2O3S2
C -0.2077 -1.7312 -3.4459
H 0.5143 -2.5526 -3.5023
H -1.1761 -2.0559 -3.8115
C 1.3346 -0.1029 -3.5074
F 3.1178 0.1748 -1.2661
H 0.5936 0.7807 -1.6461
H -0.1579 -1.9656 -1.2770
O -2.0724 -1.8250 0.2394
F 2.4653 -1.8738 -1.4339
H 1.2767 0.1634 3.9837
C 2.0543 -0.6313 -1.1400
H -0.4072 -1.0919 5.1565
H 1.5070 0.9134 -3.8466
F 1.7070 -0.6292 0.1526
S -2.2241 -0.5180 -0.3157
N -0.8381 1.6826 0.0698
H -1.6321 0.1634 4.8945
H -1.7367 0.3056 -2.3142
C -0.2638 -1.1813 -2.0232
C -0.8808 0.2402 1.9909
H 2.2313 -0.7020 -3.6929
N -1.5497 -0.5382 -1.7900
C -0.7688 -0.3395 4.4611
C 0.9243 -0.1846 -2.0233
H 0.3998 1.4751 4.7792
C -0.0770 1.1520 2.6923
O 0.2351 -0.6327 -4.2267
C -1.2176 0.5579 0.6806
H 0.1878 3.4518 0.2368
H 0.9339 3.0460 2.5792
C -0.0966 2.5468 0.7563
O -3.4986 0.0954 -0.4681
C 0.3143 2.3205 2.0706
C 0.3077 0.6639 4.0588
S -1.2998 -1.1780 2.9287